Reaction thermochemistry, calculated (gas phase, 298.15 K, from a machine-learned potential, ±0.4 kcal/mol)

{"reaction": "N=CCO -> N=CC=O + [H][H] (hydrogen)", "type": "loss of hydrogen from the alcohol", "reaction_enthalpy_kcal_per_mol": 21.2, "delta_g_kcal_per_mol": 12.2}
{"reaction": "N=CCO + [H][H] (hydrogen) -> NCCO (ethanolamine)", "type": "hydrogenation of the C=N bond", "reaction_enthalpy_kcal_per_mol": -22.6, "delta_g_kcal_per_mol": -14.0}
{"reaction": "N=CCO + C (methane) -> CC=N + CO (methanol)", "type": "exchange of groups with methane", "reaction_enthalpy_kcal_per_mol": 7.6, "delta_g_kcal_per_mol": 5.2}
{"reaction": "N=CCO + ClCl (chlorine) -> N=CC(O)Cl + Cl (hydrogen chloride)", "type": "chlorination of a saturated carbon", "reaction_enthalpy_kcal_per_mol": -32.2, "delta_g_kcal_per_mol": -31.7}